A distorted molecule, computed positions (Å) and forces (eV/Å, ±0.009). Atoms in the order of the SMILES, hydrogens last

CC(=O)OC[C@@H](N)c1ccc(C#N)cc1:

Energy above the relaxed shape: 0.296 eV

Positions:
C1 -1.079 -4.378 -1.196
C2 -0.980 -2.915 -1.254
O3 -1.759 -2.109 -1.691
O4 0.200 -2.581 -0.688
C5 0.487 -1.174 -0.643
C6 -0.165 -0.524 0.568
N7 0.396 -1.126 1.771
C8 0.116 0.959 0.513
C9 1.261 1.498 1.097
C10 1.534 2.854 0.986
C11 0.658 3.683 0.283
C12 0.936 5.086 0.169
N13 1.159 6.219 0.078
C14 -0.490 3.151 -0.306
C15 -0.754 1.796 -0.186
H16 -0.320 -4.886 -1.723
H17 -1.220 -4.756 -0.221
H18 -2.087 -4.648 -1.769
H19 0.144 -0.702 -1.560
H20 1.569 -1.105 -0.557
H21 -1.246 -0.666 0.473
H22 0.305 -2.132 1.720
H23 -0.114 -0.820 2.590
H24 1.929 0.848 1.644
H25 2.421 3.276 1.437
H26 -1.166 3.800 -0.844
H27 -1.644 1.378 -0.641

Forces:
C1 -4.369 -0.893 -2.457
C2 0.720 0.728 0.380
O3 -0.038 -0.307 -0.014
O4 0.213 0.555 0.069
C5 0.047 -0.010 0.010
C6 -0.003 0.022 -0.008
N7 0.000 0.003 0.014
C8 0.005 -0.016 0.015
C9 0.012 0.010 0.001
C10 0.006 0.004 -0.006
C11 0.027 0.035 0.012
C12 -0.022 -0.086 0.010
N13 0.015 0.064 -0.007
C14 -0.020 0.005 -0.009
C15 -0.037 -0.028 -0.029
H16 1.123 -0.346 -0.292
H17 0.240 -0.227 1.132
H18 2.050 0.480 1.172
H19 0.001 -0.003 -0.006
H20 0.014 0.015 -0.002
H21 0.000 -0.003 0.007
H22 0.000 -0.003 -0.002
H23 0.003 -0.004 -0.008
H24 -0.005 -0.002 0.000
H25 -0.013 -0.004 0.000
H26 0.005 -0.007 0.003
H27 0.025 0.017 0.014